Conformers, computed (gas phase, atoms numbered as in the SMILES, hydrogens last, machine-learned potential, ±0.004 eV)

FC(F)(F)c1nsc(CCCc2ccccc2)n1

conformer: shape | energy above the lowest (eV)
1: F1-C2-C5-N6 6°; S7-C8-C9-C10 127°; C8-C9-C10-C11 -84°; C9-C10-C11-C12 54°; C10-C11-C12-C13 59° | 0.000
2: F1-C2-C5-N6 -118°; S7-C8-C9-C10 134°; C8-C9-C10-C11 -62°; C9-C10-C11-C12 -57°; C10-C11-C12-C13 112° | 0.019
3: F1-C2-C5-N6 2°; S7-C8-C9-C10 -125°; C8-C9-C10-C11 65°; C9-C10-C11-C12 58°; C10-C11-C12-C13 64° | 0.019
4: F1-C2-C5-N6 -2°; S7-C8-C9-C10 -87°; C8-C9-C10-C11 -67°; C9-C10-C11-C12 -66°; C10-C11-C12-C13 100° | 0.033
5: F1-C2-C5-N6 -70°; S7-C8-C9-C10 145°; C8-C9-C10-C11 -78°; C9-C10-C11-C12 66°; C10-C11-C12-C13 75° | 0.069

FC(F)(F)c1nscc1COc1ncsn1

1: F1-C2-C5-N6 132°; C8-C9-C10-O11 11°; C9-C10-O11-C12 180°; C10-O11-C12-N13 -180° | 0.000
2: F1-C2-C5-N6 9°; C8-C9-C10-O11 20°; C9-C10-O11-C12 77°; C10-O11-C12-N13 -176° | 0.012
3: F1-C2-C5-N6 -143°; C8-C9-C10-O11 -113°; C9-C10-O11-C12 76°; C10-O11-C12-N13 -176° | 0.027
4: F1-C2-C5-N6 144°; C8-C9-C10-O11 115°; C9-C10-O11-C12 -76°; C10-O11-C12-N13 176° | 0.028
5: F1-C2-C5-N6 93°; C8-C9-C10-O11 -118°; C9-C10-O11-C12 -176°; C10-O11-C12-N13 177° | 0.057